**Electron affinities of radicals, calculated (gas phase, 298.15 K, from a machine-learned potential, ±1.9 kJ/mol)**

radical	anion	electron affinity (kJ/mol)
[O]C1CC2NCC2O1	[O-]C1CC2NCC2O1	249.0